Tautomeric equilibria, calculated (gas phase, 298.15 K, ±0.3 to 1 kcal/mol)

| tautomer A | tautomer B | ΔH (A to B) (kcal/mol) | ΔG (A to B) (kcal/mol) |
| --- | --- | --- | --- |
| CP(C)C1(N=C(O)c2cccc3c2CCCCN3)CCCCC1 | CP(C)C1(NC(=O)c2cccc3c2CCCCN3)CCCCC1 | -14.7 | -15.3 |
| FC1CNN=N1 | FC1CN=NN1 | -6.1 | -6.0 |
| CSC=C(O)N(C)CS(C)=O | CSCC(=O)N(C)CS(C)=O | -18.0 | -18.1 |